Calculated electron affinities of radicals (gas phase, 298.15 K, ±0.5 kcal/mol)

radical,anion,electron affinity (kcal/mol)
N#C[C]1NC(N)CC1C#CCN,N#C[C-]1NC(N)CC1C#CCN,26.5
COC1CC[N]C1P(C)CC(F)(F)F,COC1CC[N-]C1P(C)CC(F)(F)F,30.2
N#CC1NC(N)CC1C#CC[NH],N#CC1NC(N)CC1C#CC[NH-],38.5
N#CC1NC([NH])CC1C#CCN,N#CC1NC([NH-])CC1C#CCN,40.9
C=CN1CC(C(C)C)[CH]C1=O,C=CN1CC(C(C)C)[CH-]C1=O,42.9
N#CC1[N]C(N)CC1C#CCN,N#CC1[N-]C(N)CC1C#CCN,46.4
C[N]C(=O)c1cccc(N(C)C)c1,C[N-]C(=O)c1cccc(N(C)C)c1,63.9
COc1ccc2c(c1)[N]C(c1ccccc1)=N2,COc1ccc2nc(-c3ccccc3)[n-]c2c1,68.1